Bonds broken and formed (computed, isolated molecules, 298.15 K, bond dissociation enthalpies in kcal/mol, ±0.5 kcal/mol)

C1CC1C1CN=NN1 + Cl (hydrogen chloride) -> ClC1CC1C1CN=NN1 + [H][H] (hydrogen)
Broken: C-H in C1CC1C1CN=NN1 109.1, Cl-H in Cl (hydrogen chloride) 103.0
Formed: C-Cl in ClC1CC1C1CN=NN1 91.1, H-H in [H][H] (hydrogen) 104.1
ΔH = 212.1 - 195.2 = 16.9 kcal/mol